## Calculated isomers (gas phase, 298.15 K, machine-learned potential, ±0.9 kJ/mol)

### C7H13BrFNO2

isomer: enthalpy above the lowest of these (kJ/mol)
CO[C@H]1ON(C(C)C)[C@H](F)[C@@H]1Br: 0
CO[C@H]1ON(C(C)C)[C@@H](F)[C@@H]1Br: 3
CO[C@H]1ON(C(C)C)[C@H](F)[C@H]1Br: 5
CO[C@H]1ON(C(C)C)[C@@H](F)[C@H]1Br: 20

### C6H11BO4

CC#C[C@H](O)[C@@H](O)CB(O)O: 0
CC#C[C@H](O)[C@H](O)CB(O)O: 2